Computed positions (Å), relaxed molecules. Atoms in the order of the SMILES, hydrogens last

C=C/C=C(/CC#N)C(=O)C(C)(C)C

Bonds of each atom but hydrogen, with their lengths:
C1: C2 1.34, H14 1.07, H15 1.08
C2: C1 1.34, C3 1.45, H16 1.08
C3: C2 1.45, C4 1.34, H17 1.08
C4: C3 1.34, C5 1.51, C8 1.51
C5: C4 1.51, C6 1.47, H18 1.09, H19 1.09
C6: C5 1.47, N7 1.16
N7: C6 1.16
C8: C4 1.51, O9 1.21, C10 1.53
O9: C8 1.21
C10: C8 1.53, C11 1.54, C12 1.53, C13 1.53
C11: C10 1.54, H20 1.09, H21 1.10, H22 1.08
C12: C10 1.53, H23 1.09, H24 1.09, H25 1.09
C13: C10 1.53, H26 1.09, H27 1.09, H28 1.09

atom,x (Å),y (Å),z (Å)
C1,-3.11,-0.70,-2.02
C2,-2.19,-0.29,-1.13
C3,-1.75,-1.11,-0.02
C4,-0.81,-0.76,0.87
C5,-0.50,-1.63,2.06
C6,0.89,-2.10,2.05
N7,1.99,-2.45,2.01
C8,-0.11,0.58,0.88
O9,-0.42,1.36,1.75
C10,1.01,0.91,-0.11
C11,2.28,1.08,0.74
C12,1.25,-0.18,-1.15
C13,0.69,2.24,-0.79
H14,-3.43,-0.07,-2.83
H15,-3.56,-1.68,-1.94
H16,-1.77,0.70,-1.23
H17,-2.24,-2.07,0.10
H18,-1.16,-2.50,2.08
H19,-0.66,-1.06,2.98
H20,2.13,1.86,1.49
H21,3.11,1.38,0.09
H22,2.56,0.16,1.24
H23,0.39,-0.33,-1.80
H24,1.50,-1.13,-0.68
H25,2.09,0.11,-1.78
H26,-0.18,2.16,-1.45
H27,1.54,2.55,-1.39
H28,0.49,3.01,-0.04

N[C@@H](C[C@H]1CO1)[C@H]1CO1

Bonds of each atom but hydrogen, with their lengths:
N1: C2 1.46, H10 1.01, H11 1.02
C2: N1 1.46, C3 1.52, C7 1.51, H12 1.10
C3: C2 1.52, C4 1.50, H13 1.09, H14 1.09
C4: C3 1.50, C5 1.46, O6 1.43, H15 1.08
C5: C4 1.46, O6 1.43, H16 1.08, H17 1.09
O6: C4 1.43, C5 1.43
C7: C2 1.51, C8 1.47, O9 1.43, H18 1.08
C8: C7 1.47, O9 1.44, H19 1.08, H20 1.08
O9: C7 1.43, C8 1.44

atom,x (Å),y (Å),z (Å)
N1,-0.87,-1.43,0.39
C2,0.34,-0.66,0.10
C3,-0.02,0.78,-0.24
C4,-0.91,0.87,-1.45
C5,-0.71,1.88,-2.48
O6,-0.30,0.53,-2.70
C7,1.25,-0.68,1.30
C8,0.73,-0.77,2.67
O9,1.33,-1.91,2.03
H10,-1.37,-1.62,-0.47
H11,-0.59,-2.33,0.77
H12,0.91,-1.08,-0.74
H13,0.90,1.34,-0.43
H14,-0.53,1.23,0.61
H15,-1.91,0.47,-1.33
H16,-1.54,2.20,-3.09
H17,0.11,2.59,-2.37
H18,2.20,-0.19,1.15
H19,-0.34,-0.85,2.81
H20,1.31,-0.35,3.48

C=C/C=C/C=N\c1ccc(N)cc1

Bonds of each atom but hydrogen, with their lengths:
C1: C2 1.34, H14 1.08, H15 1.09
C2: C1 1.34, C3 1.46, H16 1.08
C3: C2 1.46, C4 1.35, H17 1.08
C4: C3 1.35, C5 1.45, H18 1.09
C5: C4 1.45, N6 1.28, H19 1.08
N6: C5 1.28, C7 1.42
C7: N6 1.42, C8 1.40, C13 1.39
C8: C7 1.40, C9 1.39, H20 1.08
C9: C8 1.39, C10 1.40, H21 1.08
C10: C9 1.40, N11 1.41, C12 1.39
N11: C10 1.41, H22 1.01, H23 1.01
C12: C10 1.39, C13 1.38, H24 1.09
C13: C7 1.39, C12 1.38, H25 1.09

atom,x (Å),y (Å),z (Å)
C1,0.25,4.47,-2.34
C2,0.08,3.31,-1.69
C3,1.15,2.34,-1.51
C4,0.99,1.17,-0.86
C5,2.10,0.25,-0.70
N6,2.09,-0.89,-0.11
C7,0.87,-1.34,0.45
C8,-0.03,-2.09,-0.31
C9,-1.20,-2.58,0.25
C10,-1.50,-2.33,1.59
N11,-2.72,-2.77,2.14
C12,-0.60,-1.59,2.35
C13,0.57,-1.11,1.79
H14,-0.56,5.17,-2.46
H15,1.22,4.74,-2.76
H16,-0.89,3.06,-1.28
H17,2.12,2.60,-1.91
H18,0.02,0.90,-0.45
H19,3.05,0.56,-1.12
H20,0.20,-2.29,-1.35
H21,-1.89,-3.15,-0.35
H22,-3.10,-3.58,1.68
H23,-2.68,-2.92,3.14
H24,-0.82,-1.39,3.40
H25,1.27,-0.54,2.40

CCC(=O)C[C@@H](O)CC#N

Bonds of each atom but hydrogen, with their lengths:
C1: C2 1.52, H11 1.09, H12 1.08, H13 1.08
C2: C1 1.52, C3 1.50, H14 1.10, H15 1.09
C3: C2 1.50, O4 1.22, C5 1.52
O4: C3 1.22
C5: C3 1.52, C6 1.52, H16 1.09, H17 1.10
C6: C5 1.52, O7 1.41, C8 1.54, H18 1.10
O7: C6 1.41, H19 0.96
C8: C6 1.54, C9 1.46, H20 1.08, H21 1.09
C9: C8 1.46, N10 1.15
N10: C9 1.15

atom,x (Å),y (Å),z (Å)
C1,0.89,3.26,-0.67
C2,0.88,1.77,-0.96
C3,0.08,0.97,0.03
O4,-0.42,1.47,1.02
C5,-0.09,-0.51,-0.27
C6,-0.70,-1.27,0.89
O7,-2.00,-0.81,1.19
C8,-0.87,-2.76,0.56
C9,0.41,-3.40,0.26
N10,1.44,-3.86,0.02
H11,-0.12,3.66,-0.67
H12,1.31,3.46,0.31
H13,1.48,3.79,-1.41
H14,0.48,1.56,-1.96
H15,1.89,1.36,-0.96
H16,0.88,-0.92,-0.55
H17,-0.74,-0.59,-1.15
H18,-0.04,-1.18,1.76
H19,-1.89,0.11,1.45
H20,-1.53,-2.86,-0.29
H21,-1.33,-3.26,1.41

C[S@@](=O)C1=C[C@@H](B(O)O)C1

Bonds of each atom but hydrogen, with their lengths:
C1: S2 1.80, H11 1.09, H12 1.09, H13 1.09
S2: C1 1.80, O3 1.48, C4 1.76
O3: S2 1.48
C4: S2 1.76, C5 1.35, C10 1.51
C5: C4 1.35, C6 1.51, H14 1.08
C6: C5 1.51, B7 1.58, C10 1.59, H15 1.09
B7: C6 1.58, O8 1.36, O9 1.36
O8: B7 1.36, H16 0.96
O9: B7 1.36, H17 0.96
C10: C4 1.51, C6 1.59, H18 1.09, H19 1.08

atom,x (Å),y (Å),z (Å)
C1,-3.03,-0.42,-0.94
S2,-1.47,-0.51,-1.84
O3,-1.26,0.83,-2.44
C4,-0.44,-0.56,-0.41
C5,0.68,-1.26,-0.15
C6,1.06,-0.42,1.05
B7,2.31,0.51,0.80
O8,2.48,1.20,-0.36
O9,3.24,0.65,1.78
C10,-0.31,0.34,0.80
H11,-3.81,-0.31,-1.69
H12,-3.00,0.45,-0.29
H13,-3.17,-1.34,-0.37
H14,1.17,-2.08,-0.65
H15,1.12,-0.95,2.00
H16,1.78,1.07,-1.01
H17,3.94,1.25,1.52
H18,-1.05,0.16,1.58
H19,-0.23,1.40,0.60

C[S@@](=O)[C@H](N)C(=O)NC[SiH3]

Bonds of each atom but hydrogen, with their lengths:
C1: S2 1.80, H11 1.09, H12 1.09, H13 1.08
S2: C1 1.80, O3 1.49, C4 1.85
O3: S2 1.49
C4: S2 1.85, N5 1.44, C6 1.52, H14 1.10
N5: C4 1.44, H15 1.01, H16 1.00
C6: C4 1.52, O7 1.23, N8 1.34
O7: C6 1.23
N8: C6 1.34, C9 1.46, H17 1.03
C9: N8 1.46, Si10 1.88, H18 1.08, H19 1.09
Si10: C9 1.88, H20 1.48, H21 1.48, H22 1.48

atom,x (Å),y (Å),z (Å)
C1,0.15,-2.00,1.08
S2,-1.30,-1.08,1.61
O3,-0.82,0.12,2.35
C4,-1.84,-0.51,-0.06
N5,-2.26,-1.66,-0.81
C6,-0.74,0.25,-0.79
O7,-0.41,-0.07,-1.93
N8,-0.19,1.27,-0.11
C9,0.92,2.04,-0.66
Si10,2.59,1.37,-0.11
H11,-0.17,-2.76,0.37
H12,0.87,-1.32,0.63
H13,0.57,-2.45,1.97
H14,-2.65,0.19,0.18
H15,-1.80,-1.63,-1.71
H16,-3.25,-1.69,-0.94
H17,-0.37,1.28,0.90
H18,0.84,1.99,-1.74
H19,0.80,3.08,-0.37
H20,3.68,2.15,-0.73
H21,2.69,1.46,1.36
H22,2.70,-0.05,-0.50

Fc1ccc(/C=N\C[C@@H]2CO2)cc1

Bonds of each atom but hydrogen, with their lengths:
F1: C2 1.34
C2: F1 1.34, C3 1.38, C13 1.39
C3: C2 1.38, C4 1.39, H14 1.08
C4: C3 1.39, C5 1.39, H15 1.09
C5: C4 1.39, C6 1.49, C12 1.40
C6: C5 1.49, N7 1.27, H16 1.09
N7: C6 1.27, C8 1.45
C8: N7 1.45, C9 1.50, H17 1.09, H18 1.10
C9: C8 1.50, C10 1.46, O11 1.42, H19 1.09
C10: C9 1.46, O11 1.43, H20 1.08, H21 1.08
O11: C9 1.42, C10 1.43
C12: C5 1.40, C13 1.38, H22 1.08
C13: C2 1.39, C12 1.38, H23 1.09

atom,x (Å),y (Å),z (Å)
F1,2.79,-3.23,1.82
C2,2.27,-2.15,1.22
C3,3.04,-1.46,0.30
C4,2.49,-0.34,-0.31
C5,1.19,0.06,-0.03
C6,0.67,1.28,-0.71
N7,-0.44,1.48,-1.30
C8,-1.42,0.41,-1.39
C9,-2.62,0.67,-0.52
C10,-2.93,1.99,0.03
O11,-2.38,0.95,0.85
C12,0.44,-0.65,0.92
C13,0.98,-1.76,1.54
H14,4.05,-1.79,0.09
H15,3.09,0.22,-1.02
H16,1.37,2.11,-0.74
H17,-1.02,-0.58,-1.16
H18,-1.77,0.39,-2.43
H19,-3.45,-0.02,-0.69
H20,-2.26,2.81,-0.18
H21,-3.96,2.24,0.25
H22,-0.55,-0.31,1.18
H23,0.43,-2.32,2.29

O=S(=O)(O)OC/C=C/CO

Bonds of each atom but hydrogen, with their lengths:
O1: S2 1.40
S2: O1 1.40, O3 1.42, O4 1.56, O5 1.58
O3: S2 1.42
O4: S2 1.56, H11 0.99
O5: S2 1.58, C6 1.46
C6: O5 1.46, C7 1.49, H12 1.09, H13 1.09
C7: C6 1.49, C8 1.33, H14 1.09
C8: C7 1.33, C9 1.49, H15 1.09
C9: C8 1.49, O10 1.43, H16 1.10, H17 1.09
O10: C9 1.43, H18 0.96

atom,x (Å),y (Å),z (Å)
O1,-2.07,0.13,3.00
S2,-1.18,0.30,1.93
O3,-0.53,1.53,1.66
O4,-1.94,-0.16,0.65
O5,-0.08,-0.82,2.13
C6,1.19,-0.66,1.43
C7,0.96,-0.78,-0.04
C8,0.96,0.28,-0.84
C9,0.34,0.23,-2.19
O10,-1.03,0.58,-1.95
H11,-1.55,0.20,-0.18
H12,1.80,-1.46,1.84
H13,1.61,0.31,1.69
H14,0.64,-1.75,-0.41
H15,1.22,1.26,-0.45
H16,0.40,-0.78,-2.61
H17,0.79,0.94,-2.89
H18,-1.51,0.65,-2.78